## Conformers, calculated (gas phase, atoms numbered as in the SMILES, hydrogens last, ±0.1 kcal/mol)

### CN[C@@H](CO)[C@H]1CS1

{"conformer": "1", "shape": "C1-N2-C3-C4 76°; N2-C3-C4-O5 53°; C3-C4-O5-H16 -38°; N2-C3-C6-C7 84°; hydrogen bond O5-H···N2 2.19 Å", "delta_e_kcal_per_mol": 0.00}
{"conformer": "2", "shape": "C1-N2-C3-C4 164°; N2-C3-C4-O5 -59°; C3-C4-O5-H16 -76°; N2-C3-C6-C7 92°", "delta_e_kcal_per_mol": 0.55}
{"conformer": "3", "shape": "C1-N2-C3-C4 177°; N2-C3-C4-O5 59°; C3-C4-O5-H16 -42°; N2-C3-C6-C7 92°; hydrogen bond O5-H···N2 2.28 Å", "delta_e_kcal_per_mol": 0.64}
{"conformer": "4", "shape": "C1-N2-C3-C4 180°; N2-C3-C4-O5 63°; C3-C4-O5-H16 -176°; N2-C3-C6-C7 88°", "delta_e_kcal_per_mol": 1.20}
{"conformer": "5", "shape": "C1-N2-C3-C4 61°; N2-C3-C4-O5 46°; C3-C4-O5-H16 68°; N2-C3-C6-C7 -169°", "delta_e_kcal_per_mol": 1.23}

### CN[C@@H](CO)N(C)[C@@]1(/C=N/O)[C@H](C=O)CSC[C@@H]1C(C)=O

{"conformer": "1", "shape": "C1-N2-C3-C4 46°; N2-C3-C4-O5 -85°; C3-C4-O5-H29 -172°; N2-C3-N6-C7 -94°; C3-N6-C8-C9 58°; N6 on C8 axial; C9 on C8 equatorial; C13 on C12 axial; C19 on C18 axial", "delta_e_kcal_per_mol": 0.00}
{"conformer": "2", "shape": "C1-N2-C3-C4 49°; N2-C3-C4-O5 -86°; C3-C4-O5-H29 -79°; N2-C3-N6-C7 -94°; C3-N6-C8-C9 57°; N6 on C8 axial; C9 on C8 equatorial; C13 on C12 axial; C19 on C18 axial", "delta_e_kcal_per_mol": 0.84}
{"conformer": "3", "shape": "C1-N2-C3-C4 177°; N2-C3-C4-O5 55°; C3-C4-O5-H29 -42°; N2-C3-N6-C7 -45°; C3-N6-C8-C9 -89°; N6 on C8 axial; C9 on C8 equatorial; C13 on C12 axial; C19 on C18 axial; hydrogen bond O5-H···N2 2.27 Å", "delta_e_kcal_per_mol": 0.84}
{"conformer": "4", "shape": "C1-N2-C3-C4 71°; N2-C3-C4-O5 45°; C3-C4-O5-H29 179°; N2-C3-N6-C7 -47°; C3-N6-C8-C9 174°", "delta_e_kcal_per_mol": 1.90}
{"conformer": "5", "shape": "C1-N2-C3-C4 164°; N2-C3-C4-O5 -59°; C3-C4-O5-H29 -68°; N2-C3-N6-C7 -62°; C3-N6-C8-C9 -60°; N6 on C8 axial; C9 on C8 equatorial; C13 on C12 axial; C19 on C18 axial; hydrogen bond N2-H···O5 2.29 Å", "delta_e_kcal_per_mol": 2.98}